Conformers, calculated (gas phase, atoms numbered as in the SMILES, hydrogens last, from a machine-learned potential, ±0.4 kJ/mol):

**O=C(O)CNC(=O)NC1CC1**

conformer: shape | energy above the lowest (kJ/mol)
1: O1-C2-O3-H12 179°; O1-C2-C4-N5 122°; C2-C4-N5-C6 75°; C4-N5-C6-O7 -2°; N5-C6-N8-C9 -15°; hydrogen bond O3-H···O7 1.74 Å | 0.00
2: O1-C2-O3-H12 -1°; O1-C2-C4-N5 -4°; C2-C4-N5-C6 157°; C4-N5-C6-O7 11°; N5-C6-N8-C9 -16° | 1.69
3: O1-C2-O3-H12 1°; O1-C2-C4-N5 -7°; C2-C4-N5-C6 -84°; C4-N5-C6-O7 -21°; N5-C6-N8-C9 7° | 1.92
4: O1-C2-O3-H12 -1°; O1-C2-C4-N5 -6°; C2-C4-N5-C6 156°; C4-N5-C6-O7 10°; N5-C6-N8-C9 -170° | 8.97
5: O1-C2-O3-H12 2°; O1-C2-C4-N5 -169°; C2-C4-N5-C6 72°; C4-N5-C6-O7 16°; N5-C6-N8-C9 -10° | 9.06

**O=C(O)CNC(=O)N[C@@H]1CO1**

1: O1-C2-O3-H12 179°; O1-C2-C4-N5 121°; C2-C4-N5-C6 75°; C4-N5-C6-O7 -1°; N5-C6-N8-C9 -20°; hydrogen bond O3-H···O7 1.76 Å; hydrogen bond N5-H···O11 2.20 Å | 0.00
2: O1-C2-O3-H12 -1°; O1-C2-C4-N5 -7°; C2-C4-N5-C6 167°; C4-N5-C6-O7 6°; N5-C6-N8-C9 -13° | 1.84
3: O1-C2-O3-H12 -1°; O1-C2-C4-N5 10°; C2-C4-N5-C6 76°; C4-N5-C6-O7 10°; N5-C6-N8-C9 -20° | 2.03
4: O1-C2-O3-H12 0°; O1-C2-C4-N5 6°; C2-C4-N5-C6 105°; C4-N5-C6-O7 13°; N5-C6-N8-C9 -168° | 2.03
5: O1-C2-O3-H12 2°; O1-C2-C4-N5 -165°; C2-C4-N5-C6 68°; C4-N5-C6-O7 8°; N5-C6-N8-C9 -22° | 6.45

**O=C(O)CNC(=O)NCF**

1: O1-C2-O3-H11 0°; O1-C2-C4-N5 2°; C2-C4-N5-C6 -165°; C4-N5-C6-O7 -7°; N5-C6-N8-C9 -167° | 0.00
2: O1-C2-O3-H11 0°; O1-C2-C4-N5 3°; C2-C4-N5-C6 -156°; C4-N5-C6-O7 -9°; N5-C6-N8-C9 -166° | 0.08
3: O1-C2-O3-H11 179°; O1-C2-C4-N5 122°; C2-C4-N5-C6 77°; C4-N5-C6-O7 -5°; N5-C6-N8-C9 164°; hydrogen bond O3-H···O7 1.78 Å | 5.15
4: O1-C2-O3-H11 -1°; O1-C2-C4-N5 1°; C2-C4-N5-C6 95°; C4-N5-C6-O7 21°; N5-C6-N8-C9 23° | 5.96
5: O1-C2-O3-H11 2°; O1-C2-C4-N5 -163°; C2-C4-N5-C6 66°; C4-N5-C6-O7 7°; N5-C6-N8-C9 -3° | 7.14